Conformers (calculated, isolated molecules, atoms numbered as in the SMILES, hydrogens last, machine-learned potential, ±0.4 kJ/mol):

CN(C)c1cc(F)cc([C@@H](O)[C@@H]2CC[C@H]3CCN[C@H]3CC2)c1:

conformer: shape | ΔE (kJ/mol)
1: C1-N2-C4-C5 16°; C8-C9-C10-O11 148°; C9-C10-O11-H32 -52°; C9-C10-C12-C13 68° | 0.00
2: C1-N2-C4-C5 -162°; C8-C9-C10-O11 -31°; C9-C10-O11-H32 -51°; C9-C10-C12-C13 69° | 0.57
3: C1-N2-C4-C5 164°; C8-C9-C10-O11 130°; C9-C10-O11-H32 -48°; C9-C10-C12-C13 -179° | 1.41
4: C1-N2-C4-C5 -18°; C8-C9-C10-O11 -19°; C9-C10-O11-H32 -58°; C9-C10-C12-C13 -60° | 2.93
5: C1-N2-C4-C5 -17°; C8-C9-C10-O11 152°; C9-C10-O11-H32 178°; C9-C10-C12-C13 72° | 6.41

C/N=C\CCCl:

1: N2-C3-C4-C5 122°; C3-C4-C5-Cl6 -67° | 0.00
2: N2-C3-C4-C5 102°; C3-C4-C5-Cl6 63° | 3.07

CS(=O)(=O)CNc1cccc(CN)c1:

1: C1-S2-C5-N6 -71°; S2-C5-N6-C7 80°; C5-N6-C7-C8 46°; C10-C11-C12-N13 37°; C11-C12-N13-H26 -176° | 0.00
2: C1-S2-C5-N6 72°; S2-C5-N6-C7 -80°; C5-N6-C7-C8 136°; C10-C11-C12-N13 37°; C11-C12-N13-H26 66° | 0.22
3: C1-S2-C5-N6 -73°; S2-C5-N6-C7 79°; C5-N6-C7-C8 46°; C10-C11-C12-N13 -90°; C11-C12-N13-H26 -59° | 0.38
4: C1-S2-C5-N6 -75°; S2-C5-N6-C7 76°; C5-N6-C7-C8 50°; C10-C11-C12-N13 -93°; C11-C12-N13-H26 56° | 0.49
5: C1-S2-C5-N6 -75°; S2-C5-N6-C7 79°; C5-N6-C7-C8 -131°; C10-C11-C12-N13 40°; C11-C12-N13-H26 67° | 0.89

CC(C)(C)[C@@H]1NC(=O)[C@H]1C(F)F:

1: C1-C2-C5-N6 53°; C7-C9-C10-F11 55° | 0.00
2: C1-C2-C5-N6 174°; C7-C9-C10-F11 -78° | 5.57
3: C1-C2-C5-N6 -68°; C7-C9-C10-F11 -74° | 9.35

C(=C/C1CC1)/C=N/c1ccncc1:

1: C1-C2-C3-C4 144°; C2-C1-C6-N7 -178°; C6-N7-C8-C9 -133° | 0.00
2: C1-C2-C3-C4 146°; C2-C1-C6-N7 -5°; C6-N7-C8-C9 135° | 7.33
3: C1-C2-C3-C4 -36°; C2-C1-C6-N7 -179°; C6-N7-C8-C9 -135° | 13.99

C(=C/C1CC1)/C=N\c1ccncc1:

1: C1-C2-C3-C4 146°; C2-C1-C6-N7 -179°; C6-N7-C8-C9 93° | 0.00
2: C1-C2-C3-C4 144°; C2-C1-C6-N7 -179°; C6-N7-C8-C9 84° | 0.03
3: C1-C2-C3-C4 -45°; C2-C1-C6-N7 174°; C6-N7-C8-C9 114° | 10.67
4: C1-C2-C3-C4 -36°; C2-C1-C6-N7 180°; C6-N7-C8-C9 92° | 14.67